# Calculated geometry (gas phase, Å, at the energy minimum)

44
C13H26O4S
C 0.4468 0.1770 -1.5500
H -2.4664 0.8118 -0.1711
C -0.5369 1.4864 0.5939
H 0.7380 4.2724 -1.1444
H 1.4888 -0.8319 2.2925
C 0.5386 -1.2859 1.9987
H -2.1614 -1.6391 -1.2301
H 1.3660 -3.2789 1.8432
C 0.0078 1.8932 1.9731
C 0.3674 0.3839 -0.0137
O -2.0034 0.8578 -2.3917
S -0.9836 -0.1272 -2.6052
H 1.2254 3.7943 0.4739
H 1.0222 -2.8051 -0.6234
H 1.5766 2.7518 -0.8958
O -0.4158 -0.2291 -3.9285
H -2.4000 -1.8885 -2.9789
C 1.3214 -1.7918 -0.3602
H -0.2449 -0.8119 2.5919
H 1.0838 2.0664 1.9529
H 2.2712 -1.8616 0.1719
C 0.5605 -2.7622 2.3603
C 1.4973 -0.9709 -1.6463
H 0.0944 -2.5630 4.2384
H 2.4720 -0.4740 -1.6379
H -1.2119 3.4647 0.1704
O 0.8035 -2.9746 3.7412
C 0.8289 3.4223 -0.4698
H 1.1665 -1.3243 -3.5330
H -0.7106 -1.4564 0.2886
C -0.5283 2.7477 -0.2924
H -2.0373 0.1361 1.4133
H -0.1947 1.1473 2.7362
H -0.3813 -3.2322 2.0546
C -1.6681 -1.7010 -2.1953
H -0.8811 -2.4490 -2.2190
H 0.8142 1.0747 -2.0527
H 1.3949 0.7069 0.2089
H -0.9567 2.5113 -1.2641
O 1.4216 -1.8366 -2.7556
C 0.2848 -1.0646 0.5132
H -2.5536 1.8107 1.2736
C -1.9829 1.0228 0.7793
H -0.4737 2.8203 2.2888

Structure: CCC(C)(C)[C@H]1[C@H](CCO)C[C@@H](O)[C@H]1S(C)(=O)=O

44
C13H26O4S
C 1.5174 -1.8323 -0.9607
H 0.4849 -0.8596 -2.6094
H 1.8331 0.8447 -2.1229
H -0.8441 -2.6620 -0.0899
H -4.0782 1.0347 0.9018
H 1.6913 2.1853 2.4146
O -1.0076 -1.0723 2.8422
C 1.1379 1.3025 2.0931
H 1.9897 2.5720 -1.8349
H -2.3358 -1.7252 1.5036
H 3.4233 1.5590 -1.9193
C 2.3927 1.5964 -1.5686
C -0.3497 -2.1864 0.7520
H 0.1896 1.3020 2.6314
H -0.0674 2.6915 -0.8204
H 0.0193 -2.9738 1.4086
H 1.7213 0.4327 2.4041
H -0.0732 -0.8573 2.8985
H 2.9099 2.1600 0.4284
O -0.3087 -2.7483 -2.3569
H 0.8563 3.5038 0.4553
H -1.1050 -2.2463 -2.1526
C -4.0635 0.1621 0.2551
H 1.5139 -1.1686 1.0521
C 2.3419 1.3655 -0.0634
C 0.7715 -1.2591 0.2532
C 0.2140 2.6505 0.2298
H -4.2162 -0.7541 0.8171
S -2.5182 0.1035 -0.5972
H 2.8571 0.4345 0.1856
H -4.8156 0.2573 -0.5246
C -1.3371 -1.2929 1.4789
O -2.3640 1.3407 -1.3058
H -1.5287 0.8700 1.3465
H 1.5106 -2.2084 -3.0519
H 1.8125 -2.8569 -0.7203
C 0.7947 -1.8631 -2.3049
O -2.4799 -1.1317 -1.3423
H 2.4438 -1.2732 -1.1152
C 0.9417 1.3487 0.5763
C -1.2889 0.0324 0.6921
C 0.1218 0.1382 0.0490
H -0.7002 2.7672 0.8123
H -0.0084 0.3162 -1.0203

Structure: CCC(C)(C)[C@H]1[C@H](CCO)C[C@@H](O)[C@@H]1S(C)(=O)=O

33
C11H19NO2
N 1.6067 -1.1188 -1.1854
C 1.1187 -0.6113 0.0931
H -2.4689 -0.3217 3.4504
H -0.5339 0.1239 2.1366
H 1.2371 -1.1303 -4.2648
H 2.7620 -0.2914 -4.0192
H -3.0891 -0.0882 0.4582
H 1.5808 -2.4351 1.2411
H 2.9189 -1.3758 2.9763
C -1.7424 2.2754 -0.3355
C 2.4985 -0.7956 2.1679
H -2.7887 2.2216 -0.0359
H -4.0999 -0.5712 2.6173
H 1.4232 0.4333 0.1429
H -0.7207 1.4816 -1.8043
H 2.6870 0.2698 2.1665
C 1.7687 -1.3651 1.2115
C -0.8522 1.7497 0.7837
C 1.5156 -0.3732 -2.3069
H 0.1904 1.9411 0.5201
H 2.0674 -2.0096 -1.2227
H 2.5538 -1.9435 -3.3983
H -1.5065 3.3336 -0.4910
O -1.6503 1.5591 -1.5508
C -1.0341 0.2695 1.1733
C -3.0489 -0.3335 2.5361
C 2.0609 -0.9890 -3.5684
H -1.0623 2.3590 1.6667
C -0.4107 -0.7050 0.1649
H -0.6821 -1.7279 0.4417
O 1.0126 0.7454 -2.3039
H -0.8272 -0.5112 -0.8208
C -2.4844 -0.0655 1.3595

Structure: C=C[C@H](CCO)C[C@@H](C=C)NC(C)=O

25
C9H13NOSi
C 0.7421 -0.6958 0.4969
Si -3.0738 2.1446 0.8246
C 1.7468 0.1764 0.0834
H -2.7185 3.5278 0.4511
N 2.5324 -1.0835 -3.3008
H -2.3815 0.9922 3.1334
C -1.6119 1.0296 0.8037
H -0.4470 -2.3768 -0.0978
H 0.7999 -0.1572 2.5711
H -4.1344 1.6795 -0.0905
O -1.6126 0.4123 3.1213
H 1.9587 -1.5338 -3.9947
H 2.9434 -0.2393 -3.6630
C 0.3344 -1.6878 -0.3924
C 2.3265 0.0665 -1.1732
H 2.0807 0.9586 0.7535
H -1.0856 0.8761 -0.1306
H -3.6483 2.1848 2.1942
C 0.0888 -0.5445 1.8378
C 0.9060 -1.8084 -1.6516
H 3.1116 0.7506 -1.4694
H 0.5787 -2.5926 -2.3221
C -1.1096 0.3648 1.8569
H -0.2366 -1.5159 2.2174
C 1.9098 -0.9283 -2.0592

Structure: Nc1ccc(C/C(O)=C/[SiH3])cc1

18
C5H8N2O2S
S 0.4975 -0.8225 1.3952
C -0.5248 0.0835 0.2096
H 1.7596 0.7235 -2.1255
H -0.3300 0.8434 2.8796
C -0.9436 0.6007 -2.1985
C 0.0755 0.0327 -1.1914
N 0.5479 -2.4387 -1.9902
H -0.5750 1.1273 0.5208
H -0.4952 0.9052 -3.1585
C -0.3753 -0.2431 2.8497
H 0.1391 -0.6658 3.7086
H 1.8559 0.7053 -0.4825
N 1.2433 0.8943 -1.2720
H -1.5214 -0.3568 0.2093
C 0.3365 -1.3680 -1.6046
O -2.1124 0.7311 -1.9632
O 1.8264 -0.1538 1.3947
H -1.4040 -0.5985 2.8188

Structure: C[S@](=O)C[C@@](N)(C#N)C=O

15
C4H7N3O
H -2.7409 0.1344 -1.3724
H -1.3485 1.3399 -1.4479
C -0.8807 -0.5353 -0.4069
C 1.1893 -0.9538 0.9139
N 0.8887 1.7618 0.4366
H 2.2703 -0.8337 0.9432
H 1.0403 -0.8794 -1.2298
C -1.7738 0.4501 -1.0048
H -1.2137 -1.5679 -0.3547
N 0.8516 2.5242 1.2741
C 0.6192 -0.3646 -0.3665
N 1.0069 1.0443 -0.5636
O -1.6192 0.3593 0.4205
H 0.9555 -2.0158 0.9731
H 0.7550 -0.4636 1.7851

Structure: C[C@H](N=[N+]=[N-])[C@@H]1CO1